## Bond strengths of NCC=NCC(N)=O (calculated, isolated molecules, 298.15 K, ±0.02 eV)

bond,radicals formed,bond dissociation enthalpy (eV)
N-H,[NH]C(=O)CN=CCN + [H] (hydrogen atom),4.989
C-N,NCC=NC[C]=O + [NH2] (amino radical),4.412
N-H,[NH]CC=NCC(N)=O + [H] (hydrogen atom),4.363
C-H,NC[C]=NCC(N)=O + [H] (hydrogen atom),4.246
C-C,[CH2]N + [CH]=NCC(N)=O,3.669
C-H,NCC=N[CH]C(N)=O + [H] (hydrogen atom),3.657
C-C,[CH2]N=CCN + N[C]=O,3.364
C-H,N[CH]C=NCC(N)=O + [H] (hydrogen atom),3.254
C-N,[NH2] (amino radical) + [CH2]C=NCC(N)=O,3.230
C-N,[N]=CCN + [CH2]C(N)=O,3.189